**Computed electron affinities of radicals (gas phase, 298.15 K, ±2 kJ/mol)**

radical: anion | electron affinity (kJ/mol)
c1cnc2c(c1)[N]N=N2: c1cnc2nn[n-]c2c1 | 370.9